Computed reaction enthalpies from bond strengths (gas phase, 298.15 K, bond dissociation enthalpies in kJ/mol, ±2 kJ/mol):

NCc1cc(CF)n[nH]1 + Br -> FCc1cc(Br)[nH]n1 + CN: ΔH 59 kJ/mol
  broken: C-C in NCc1cc(CF)n[nH]1 438, Br-H in Br 365
  formed: C-Br in FCc1cc(Br)[nH]n1 356, C-H in CN 388

C#CC1CCCCC1[N+](=O)[O-] + [H][H] -> C#C + O=[N+]([O-])C1CCCCC1: ΔH -21 kJ/mol
  broken: C-C in C#CC1CCCCC1[N+](=O)[O-] 518, H-H in [H][H] 435
  formed: C-H in C#C 557, C-H in O=[N+]([O-])C1CCCCC1 417